# Bonds broken and formed, calculated (isolated molecules, 298.15 K, bond dissociation enthalpies in kJ/mol, ±2 kJ/mol)

CC#CC=CC(C)=O + chloromethane, CCl → CC=CC(C)=O + CC#CCl
Broken: C-C in CC#CC=CC(C)=O 576, C-Cl in chloromethane, CCl 350
Formed: C-C in CC=CC(C)=O 427, C-Cl in CC#CCl 459
ΔH = 926 - 886 = 40 kJ/mol